Geometry, computed (isolated molecules, Å, at the energy minimum)

Nc1ccc(C(=S)Cc2ccco2)cc1, C12H11NOS

Rotational constants (GHz): 0.761, 0.374, 0.277

26
Nc1ccc(C(=S)Cc2ccco2)cc1 C12H11NOS
O 1.77 -0.10 -2.50
H -2.64 0.18 3.19
H 1.79 2.66 -1.22
C -2.67 -0.78 1.27
H -3.87 -2.39 0.99
C 2.88 -0.14 -0.57
C 2.58 -1.20 -2.51
N -3.76 -1.57 1.56
H 3.99 -2.03 -1.09
H -2.44 -1.51 -0.74
H -0.57 -0.05 -1.28
C -2.18 0.13 2.22
C 0.62 1.81 0.33
H -3.94 -1.73 2.53
H -0.74 1.65 2.65
C 1.17 1.78 -1.08
C -1.01 0.02 -0.30
C -2.07 -0.82 0.00
H 3.22 0.14 0.41
C 1.96 0.53 -1.31
H 0.36 1.81 -1.81
C 3.28 -1.27 -1.35
C -0.50 0.93 0.65
C -1.11 0.96 1.91
S 1.33 2.81 1.43
H 2.54 -1.81 -3.39

O=CC(=O)C1CCC1, C6H8O2

Rotational constants (GHz): 3.626, 1.543, 1.189

16
O=CC(=O)C1CCC1 C6H8O2
O -2.85 0.28 -0.77
H 1.91 -0.51 2.00
H -2.39 2.01 -1.72
C 1.22 -0.88 1.25
C -0.18 -0.23 1.17
C -0.05 -0.28 -0.38
O 0.14 1.79 -1.59
H -0.55 -1.17 -0.76
H -1.02 -0.75 1.61
C -2.07 1.09 -1.21
C -0.56 0.92 -1.11
H 1.96 0.52 -0.28
H 1.97 -1.15 -0.88
H -0.16 0.80 1.53
C 1.47 -0.45 -0.22
H 1.14 -1.97 1.33

COc1ccc(C(F)F)cc1, C8H8F2O

Rotational constants (GHz): 3.217, 0.550, 0.477

19
COc1ccc(C(F)F)cc1 C8H8F2O
C 0.31 1.07 -0.43
C -1.23 -0.68 -1.03
H 1.48 0.71 1.35
F -1.79 -3.39 -0.79
C 1.79 2.84 0.09
C 0.15 -0.91 0.92
H -1.97 -1.08 -1.70
C 0.72 0.34 0.68
H -2.37 -2.67 0.97
O 0.79 2.30 -0.76
H 0.48 -1.49 1.77
F -0.60 -3.56 1.05
C -0.67 0.56 -1.28
H 2.68 2.21 0.10
C -1.46 -2.75 0.37
H 2.04 3.81 -0.33
H -0.97 1.14 -2.14
C -0.82 -1.43 0.07
H 1.42 2.97 1.10